Relaxed molecules, calculated positions (Å). Atoms in the order of the SMILES, hydrogens last

CP(C)[C@H]1C[C@@H]1C#N

Angles: C1–P2–C3 100°, C1–P2–C4 99°, C3–P2–C4 99°, P2–C4–C5 119°, P2–C4–C6 117°, C5–C4–C6 60°, C4–C5–C6 61°, C4–C6–C5 60°, C4–C6–C7 118°, C5–C6–C7 119°, C6–C7–N8 179°

C1: at (-2.254, -0.127, 0.661)
P2: at (-1.009, -0.310, -0.674)
C3: at (-1.048, 1.389, -1.362)
C4: at (0.499, -0.186, 0.335)
C5: at (1.141, -1.451, 0.829)
C6: at (1.792, -0.679, -0.289)
C7: at (2.999, 0.050, -0.008)
N8: at (3.963, 0.646, 0.234)
H9: at (-3.246, -0.044, 0.218)
H10: at (-2.067, 0.755, 1.275)
H11: at (-2.241, -1.012, 1.295)
H12: at (-0.950, 2.146, -0.583)
H13: at (-1.991, 1.542, -1.886)
H14: at (-0.239, 1.512, -2.082)
H15: at (0.605, 0.681, 0.977)
H16: at (1.628, -1.424, 1.791)
H17: at (0.684, -2.389, 0.555)
H18: at (1.734, -1.098, -1.284)

C[S@](=O)C1=CCC[C@@H]1[N+](=O)[O-]

Angles: C1–S2–O3 107°, C1–S2–C4 97°, O3–S2–C4 106°, S2–C4–C5 122°, S2–C4–C8 126°, C5–C4–C8 112°, C4–C5–C6 112°, C5–C6–C7 103°, C6–C7–C8 106°, C4–C8–C7 103°, C4–C8–N9 110°, C7–C8–N9 111°, C8–N9–O10 117°, C8–N9–O11 117°, O10–N9–O11 125°

C1: at (-0.644, 1.778, 1.949)
S2: at (-1.161, 1.930, 0.233)
O3: at (-2.629, 1.756, 0.212)
C4: at (-0.475, 0.399, -0.348)
C5: at (-1.241, -0.610, -0.767)
C6: at (-0.422, -1.750, -1.297)
C7: at (0.976, -1.128, -1.452)
C8: at (0.988, 0.113, -0.551)
N9: at (1.631, -0.205, 0.783)
O10: at (1.300, -1.244, 1.329)
O11: at (2.422, 0.610, 1.234)
H12: at (-1.082, 2.627, 2.466)
H13: at (0.443, 1.825, 2.014)
H14: at (-1.029, 0.843, 2.348)
H15: at (-2.321, -0.591, -0.713)
H16: at (-0.808, -2.133, -2.241)
H17: at (-0.421, -2.573, -0.583)
H18: at (1.788, -1.811, -1.209)
H19: at (1.115, -0.785, -2.476)
H20: at (1.568, 0.948, -0.931)

N#CCCN

Angles: N1–C2–C3 177°, C2–C3–C4 111°, C3–C4–N5 116°

N1: at (2.237, 1.133, -0.902)
C2: at (1.423, 0.853, -0.129)
C3: at (0.363, 0.452, 0.793)
C4: at (-0.425, -0.745, 0.235)
N5: at (-1.062, -0.531, -1.048)
H6: at (-0.301, 1.304, 0.943)
H7: at (0.810, 0.205, 1.756)
H8: at (0.247, -1.597, 0.147)
H9: at (-1.189, -1.013, 0.963)
H10: at (-0.377, -0.293, -1.754)
H11: at (-1.725, 0.231, -1.003)

CNC(=S)NSC

Angles: C1–N2–C3 123°, N2–C3–S4 125°, N2–C3–N5 116°, S4–C3–N5 120°, C3–N5–S6 126°, N5–S6–C7 102°

C1: at (2.150, 0.727, 0.932)
N2: at (0.769, 0.498, 0.567)
C3: at (0.064, -0.539, 1.032)
S4: at (0.683, -1.747, 1.988)
N5: at (-1.265, -0.568, 0.664)
S6: at (-2.026, 0.512, -0.370)
C7: at (-1.642, -0.182, -1.990)
H8: at (2.512, 1.580, 0.363)
H9: at (2.747, -0.150, 0.695)
H10: at (2.248, 0.926, 1.997)
H11: at (0.256, 1.220, 0.084)
H12: at (-1.765, -1.376, 0.997)
H13: at (-2.090, -1.164, -2.100)
H14: at (-0.566, -0.235, -2.139)
H15: at (-2.077, 0.499, -2.720)

CC(=O)N/C=C/C(=O)O

Angles: C1–C2–O3 123°, C1–C2–N4 115°, O3–C2–N4 122°, C2–N4–C5 122°, N4–C5–C6 124°, C5–C6–C7 122°, C6–C7–O8 124°, C6–C7–O9 114°, O8–C7–O9 122°

C5=C6 E: N4 and C7 on opposite sides

C1: at (0.476, -2.645, -1.635)
C2: at (-0.299, -1.681, -0.777)
O3: at (-1.406, -1.914, -0.351)
N4: at (0.366, -0.505, -0.480)
C5: at (-0.182, 0.468, 0.326)
C6: at (0.439, 1.615, 0.634)
C7: at (-0.169, 2.630, 1.492)
O8: at (0.362, 3.671, 1.795)
O9: at (-1.406, 2.300, 1.929)
H10: at (0.915, -3.406, -0.991)
H11: at (1.271, -2.163, -2.200)
H12: at (-0.214, -3.135, -2.316)
H13: at (1.282, -0.357, -0.867)
H14: at (-1.168, 0.229, 0.695)
H15: at (1.426, 1.857, 0.267)
H16: at (-1.694, 3.039, 2.479)

Clc1ccc([C@H]2CC[C@@H]2C2CC2)cc1

Angles: Cl1–C2–C3 119°, Cl1–C2–C14 120°, C3–C2–C14 121°, C2–C3–C4 119°, C3–C4–C5 121°, C4–C5–C6 121°, C4–C5–C13 118°, C6–C5–C13 121°, C5–C6–C7 121°, C5–C6–C9 120°, C7–C6–C9 88°, C6–C7–C8 88°, C7–C8–C9 88°, C6–C9–C8 88°, C6–C9–C10 119°, C8–C9–C10 120°, C9–C10–C11 119°, C9–C10–C12 119°, C11–C10–C12 60°, C10–C11–C12 60°, C10–C12–C11 60°, C5–C13–C14 121°, C2–C14–C13 119°

Cl1: at (-3.954, -1.785, 3.389)
C2: at (-2.714, -0.979, 2.485)
C3: at (-1.402, -1.424, 2.579)
C4: at (-0.413, -0.771, 1.856)
C5: at (-0.711, 0.323, 1.040)
C6: at (0.358, 1.021, 0.260)
C7: at (1.676, 1.457, 0.944)
C8: at (2.416, 1.121, -0.368)
C9: at (1.222, 0.217, -0.751)
C10: at (0.769, 0.135, -2.170)
C11: at (-0.137, -0.991, -2.586)
C12: at (1.294, -0.964, -3.052)
C13: at (-2.040, 0.742, 0.964)
C14: at (-3.045, 0.101, 1.680)
H15: at (-1.164, -2.268, 3.210)
H16: at (0.608, -1.122, 1.935)
H17: at (-0.075, 1.878, -0.264)
H18: at (1.948, 0.765, 1.742)
H19: at (1.728, 2.474, 1.324)
H20: at (3.401, 0.665, -0.301)
H21: at (2.467, 1.988, -1.025)
H22: at (1.384, -0.790, -0.355)
H23: at (0.597, 1.091, -2.649)
H24: at (-0.404, -1.711, -1.827)
H25: at (-0.908, -0.786, -3.312)
H26: at (1.982, -1.669, -2.609)
H27: at (1.481, -0.739, -4.091)
H28: at (-2.294, 1.585, 0.336)
H29: at (-4.070, 0.433, 1.619)